## Effects of one substituent (calculated, isolated molecules, 298.15 K, ±2 kJ/mol)

### Bond dissociation enthalpy

| substituent | molecule | product | bond dissociation enthalpy (kJ/mol) |
| --- | --- | --- | --- |
| 2-oxopropyl | C=C(C)CC(=O)OC(C)CCC(C)=O | [CH2]C(=C)C + CC(=O)CCC(C)O[C]=O | 323 |
| allyl | C=CCCC(C)OC(=O)CC(=C)C | C=CCCC(C)O[C]=O + [CH2]C(=C)C | 329 |
| cyclobutyl | C=C(C)CC(=O)OC(C)CC1CCC1 | [CH2]C(=C)C + CC(CC1CCC1)O[C]=O | 331 |
| 4-chlorophenyl | C=C(C)CC(=O)OC(C)Cc1ccc(Cl)cc1 | [CH2]C(=C)C + CC(Cc1ccc(Cl)cc1)O[C]=O | 337 |
| phenyl | C=C(C)CC(=O)OC(C)Cc1ccccc1 | [CH2]C(=C)C + CC(Cc1ccccc1)O[C]=O | 338 |

| substituent | molecule | product | bond dissociation enthalpy (kJ/mol) |
| --- | --- | --- | --- |
| 4-nitrophenyl | NC(C(=O)O)c1ccc([N+](=O)[O-])cc1 | NC([C]=O)c1ccc([N+](=O)[O-])cc1 + [OH] | 455 |
| 2-hydroxyethyl | NC(CCO)C(=O)O | NC([C]=O)CCO + [OH] | 456 |
| bromo | NC(Br)C(=O)O | NC(Br)[C]=O + [OH] | 461 |
| chloromethyl | NC(CCl)C(=O)O | NC([C]=O)CCl + [OH] | 461 |
| formyl | NC(C=O)C(=O)O | NC([C]=O)C=O + [OH] | 466 |

### Deprotonation enthalpy

| substituent | molecule | product | deprotonation enthalpy (kJ/mol) |
| --- | --- | --- | --- |
| methylsulfinyl | CS(=O)CC=O | CS(=O)[CH-]C=O | 1422 |
| 2-thienyl | O=CCc1cccs1 | O=C[CH-]c1cccs1 | 1440 |
| vinyl | C=CCC=O | C=C[CH-]C=O | 1460 |
| 2-hydroxyethyl | O=CCCCO | O=C[CH-]CCO | 1470 |
| methoxymethyl | COCCC=O | COC[CH-]C=O | 1496 |